**Reaction enthalpies from bond strengths (computed, isolated molecules, 298.15 K, bond dissociation enthalpies in kJ/mol, ±3 kJ/mol)**

NC(=O)c1ccc2ccc(F)nc2c1 + C (methane) -> CNC(=O)c1ccc2ccc(F)nc2c1 + [H][H] (hydrogen); broken N-H in NC(=O)c1ccc2ccc(F)nc2c1 464.8, C-H in C (methane) 438.0; formed N-C in CNC(=O)c1ccc2ccc(F)nc2c1 393.2, H-H in [H][H] (hydrogen) 435.4; ΔH 902.8 - 828.6 = 74.2 kJ/mol